Conformers (calculated, gas phase, atoms numbered as in the SMILES, hydrogens last, from a machine-learned potential, ±0.4 kJ/mol):

**COC(=O)C(O)(O)CS**

| conformer | shape | ΔE (kJ/mol) |
| --- | --- | --- |
| 1 | C1-O2-C3-O4 2°; O2-C3-C5-O6 80°; C3-C5-O6-H13 -170°; C3-C5-O7-H14 -34°; C3-C5-C8-S9 174°; hydrogen bond O7-H···O4 2.17 Å | 0.0 |
| 2 | C1-O2-C3-O4 2°; O2-C3-C5-O6 -69°; C3-C5-O6-H13 -91°; C3-C5-O7-H14 8°; C3-C5-C8-S9 53°; hydrogen bond O7-H···O4 2.00 Å | 2.3 |
| 3 | C1-O2-C3-O4 2°; O2-C3-C5-O6 -45°; C3-C5-O6-H13 58°; C3-C5-O7-H14 163°; C3-C5-C8-S9 -170° | 2.8 |
| 4 | C1-O2-C3-O4 0°; O2-C3-C5-O6 -170°; C3-C5-O6-H13 -7°; C3-C5-O7-H14 93°; C3-C5-C8-S9 -53°; hydrogen bond O6-H···O4 2.02 Å | 8.4 |
| 5 | C1-O2-C3-O4 2°; O2-C3-C5-O6 75°; C3-C5-O6-H13 168°; C3-C5-O7-H14 60°; C3-C5-C8-S9 -167° | 10.5 |

**COC(=O)CC(C)(O)O**

| conformer | shape | ΔE (kJ/mol) |
| --- | --- | --- |
| 1 | C1-O2-C3-O4 0°; O2-C3-C5-C6 -143°; C3-C5-C6-C7 -178°; C5-C6-O8-H18 -168°; C5-C6-O9-H19 46°; hydrogen bond O9-H···O4 1.93 Å | 0.0 |
| 2 | C1-O2-C3-O4 0°; O2-C3-C5-C6 180°; C3-C5-C6-C7 -180°; C5-C6-O8-H18 -62°; C5-C6-O9-H19 61°; hydrogen bond O8-H···O4 2.18 Å; hydrogen bond O9-H···O4 2.17 Å | 4.4 |
| 3 | C1-O2-C3-O4 3°; O2-C3-C5-C6 52°; C3-C5-C6-C7 171°; C5-C6-O8-H18 -175°; C5-C6-O9-H19 49° | 8.6 |
| 4 | C1-O2-C3-O4 -2°; O2-C3-C5-C6 157°; C3-C5-C6-C7 -65°; C5-C6-O8-H18 -55°; C5-C6-O9-H19 -168°; hydrogen bond O8-H···O4 2.00 Å | 10.5 |
| 5 | C1-O2-C3-O4 -2°; O2-C3-C5-C6 -99°; C3-C5-C6-C7 -70°; C5-C6-O8-H18 53°; C5-C6-O9-H19 176° | 13.7 |

**COC(=O)CC(O)(O)C(N)=O**

| conformer | shape | ΔE (kJ/mol) |
| --- | --- | --- |
| 1 | C1-O2-C3-O4 0°; O2-C3-C5-C6 138°; C3-C5-C6-O7 62°; C5-C6-O7-H17 -48°; C5-C6-O8-H18 -103°; hydrogen bond O7-H···O4 1.92 Å; hydrogen bond O8-H···O11 2.05 Å | 0.0 |
| 2 | C1-O2-C3-O4 2°; O2-C3-C5-C6 119°; C3-C5-C6-O7 -37°; C5-C6-O7-H17 -163°; C5-C6-O8-H18 -137°; hydrogen bond O8-H···O11 1.88 Å; hydrogen bond N10-H···O4 1.86 Å | 3.1 |
| 3 | C1-O2-C3-O4 0°; O2-C3-C5-C6 143°; C3-C5-C6-O7 58°; C5-C6-O7-H17 -46°; C5-C6-O8-H18 176°; hydrogen bond O7-H···O4 1.88 Å | 5.5 |
| 4 | C1-O2-C3-O4 3°; O2-C3-C5-C6 50°; C3-C5-C6-O7 50°; C5-C6-O7-H17 107°; C5-C6-O8-H18 53°; hydrogen bond O7-H···O11 2.03 Å | 9.0 |
| 5 | C1-O2-C3-O4 -1°; O2-C3-C5-C6 -154°; C3-C5-C6-O7 -178°; C5-C6-O7-H17 -180°; C5-C6-O8-H18 47°; hydrogen bond O8-H···O4 1.92 Å | 10.8 |

**COC(=O)CC(O)(O)F**

| conformer | shape | ΔE (kJ/mol) |
| --- | --- | --- |
| 1 | C1-O2-C3-O4 0°; O2-C3-C5-C6 151°; C3-C5-C6-O7 56°; C5-C6-O7-H15 -49°; C5-C6-O8-H16 -166°; hydrogen bond O7-H···O4 1.93 Å | 0.0 |
| 2 | C1-O2-C3-O4 0°; O2-C3-C5-C6 -149°; C3-C5-C6-O7 -56°; C5-C6-O7-H15 46°; C5-C6-O8-H16 -167°; hydrogen bond O7-H···O4 1.90 Å | 3.8 |
| 3 | C1-O2-C3-O4 2°; O2-C3-C5-C6 47°; C3-C5-C6-O7 -69°; C5-C6-O7-H15 48°; C5-C6-O8-H16 -173° | 15.5 |

**COC(=O)CC(O)(O)N(C)C**

| conformer | shape | ΔE (kJ/mol) |
| --- | --- | --- |
| 1 | C1-O2-C3-O4 0°; O2-C3-C5-C6 138°; C3-C5-C6-O7 58°; C5-C6-O7-H17 -43°; C5-C6-O8-H18 177°; hydrogen bond O7-H···O4 1.90 Å | 0.0 |
| 2 | C1-O2-C3-O4 1°; O2-C3-C5-C6 126°; C3-C5-C6-O7 -180°; C5-C6-O7-H17 -128°; C5-C6-O8-H18 -47°; hydrogen bond O8-H···O4 1.97 Å | 5.1 |
| 3 | C1-O2-C3-O4 -1°; O2-C3-C5-C6 146°; C3-C5-C6-O7 -65°; C5-C6-O7-H17 158°; C5-C6-O8-H18 -44°; hydrogen bond O8-H···O4 1.85 Å | 6.6 |
| 4 | C1-O2-C3-O4 3°; O2-C3-C5-C6 55°; C3-C5-C6-O7 51°; C5-C6-O7-H17 180°; C5-C6-O8-H18 46° | 9.2 |